Electron affinities of radicals (calculated, isolated molecules, 298.15 K, from a machine-learned potential, ±0.5 kcal/mol)

radical: anion, electron affinity (kcal/mol)
- [NH]C(=O)C1COC(S)C1: [NH-]C(=O)C1COC(S)C1, 73.7
- NC(=O)[C]1COC(S)C1: NC(=O)[C-]1COC(S)C1, 42.0
- NC(=O)C1COC([S])C1: NC(=O)C1COC([S-])C1, 64.7
- [C]#CC=CCC(N)=O: [C-]#CC=CCC(N)=O, 83.3
- C#CC=C[CH]C(N)=O: C#CC=C[CH-]C(N)=O, 44.0
- C#CC=CCC([NH])=O: C#CC=CCC([NH-])=O, 70.7
- CP(C)C1CC[N]1: CP(C)C1CC[N-]1, 21.8
- [O]C(=O)C(Br)CO: O=C([O-])C(Br)CO, 98.9
- O=C(O)[C](Br)CO: O=C(O)[C-](Br)CO, 53.4
- CC(C)C([O])C=CCl: CC(C)C([O-])C=CCl, 57.2
- C=CCCP[S]: C=CCCP[S-], 51.5
- CC1([NH])OCCO1: CC1([NH-])OCCO1, 34.8
- C=NC(=O)[CH]C(F)(F)F: C=NC(=O)[CH-]C(F)(F)F, 69.1